Isomers (computed, gas phase, 298.15 K, from a machine-learned potential, ±0.016 eV)

C15H25N2O2PS:

isomer	ΔH relative to the lowest isomer listed (eV)
CCO[C@@H]1C[C@@H]2Cc3nscc3N[C@H]2C[C@](O)(P(C)C)C1	0.000
CCO[C@@H]1C[C@@H]2Cc3nscc3N[C@@H]2C[C@@](O)(P(C)C)C1	0.032
CCO[C@@H]1C[C@@H]2Cc3nscc3N[C@H]2C[C@@](O)(P(C)C)C1	0.036
CCO[C@@H]1C[C@@H]2Cc3nscc3N[C@@H]2C[C@](O)(P(C)C)C1	0.144

C4H7BrF2O2S:

isomer	ΔH relative to the lowest isomer listed (eV)
CS(=O)(=O)C[C@@H](Br)C(F)F	0.000
CS(=O)(=O)[C@@H](Br)CC(F)F	0.018